# Enthalpies of homolysis (calculated, gas phase, 298.15 K, machine-learned potential, ±0.5 kcal/mol)

## NC1CC2SCC2S1

bond  radicals formed         enthalpy of homolysis (kcal/mol)
N-H   [NH]C1CC2SCC2S1 + [H]   101.2
C-H   NC1[CH]C2SCC2S1 + [H]   97.4
C-H   NC1C[C]2SCC2S1 + [H]    94.7
C-H   NC1CC2SC[C]2S1 + [H]    94.2
C-H   NC1CC2S[CH]C2S1 + [H]   92.4
C-H   N[C]1CC2SCC2S1 + [H]    91.6
C-N   [NH2] + [CH]1CC2SCC2S1  82.0

## Oc1ncn[nH]1

bond  radicals formed      enthalpy of homolysis (kcal/mol)
C-O   [OH] + [c]1ncn[nH]1  120.7
C-H   Oc1n[c]n[nH]1 + [H]  118.7
N-H   OC1=NC=N[N]1 + [H]   100.4
O-H   [O]c1ncn[nH]1 + [H]  86.1

## NC(=O)C=COP(=O)(O)O

bond  radicals formed               enthalpy of homolysis (kcal/mol)
O-P   NC(=O)C=CO[P](=O)O + [OH]     124.6
O-H   NC(=O)C=COP([O])(=O)O + [H]   115.7
N-H   [NH]C(=O)C=COP(=O)(O)O + [H]  114.3
C-H   NC(=O)[C]=COP(=O)(O)O + [H]   112.2
C-O   [CH]=CC(N)=O + [O]P(=O)(O)O   108.8
C-H   NC(=O)C=[C]OP(=O)(O)O + [H]   108.3
C-C   N[C]=O + [CH]=COP(=O)(O)O     106.7
C-N   [NH2] + O=[C]C=COP(=O)(O)O    102.8
O-P   NC(=O)C=C[O] + O=[P](O)O      90.5

## C=CC(c1ccccc1)C1CCC1

bond  radicals formed                enthalpy of homolysis (kcal/mol)
C-H   C=CC(c1cc[c]cc1)C1CCC1 + [H]   112.8
C-H   C=CC(c1c[c]ccc1)C1CCC1 + [H]   112.4
C-H   C=CC(c1[c]cccc1)C1CCC1 + [H]   111.9
C-H   [CH]=CC(c1ccccc1)C1CCC1 + [H]  110.6
C-H   C=[C]C(c1ccccc1)C1CCC1 + [H]   107.7
C-H   C=CC(c1ccccc1)C1[CH]CC1 + [H]  100.2
C-H   C=CC(c1ccccc1)C1C[CH]C1 + [H]  99.9
C-H   C=CC([C]1CCC1)c1ccccc1 + [H]   98.9
C-C   C=C[CH]C1CCC1 + [c]1ccccc1     87.7
C-C   [CH]=C + [CH](c1ccccc1)C1CCC1  87.7
C-H   C=C[C](c1ccccc1)C1CCC1 + [H]   82.1
C-C   C=C[CH]c1ccccc1 + [CH]1CCC1    68.6

## C=CN1CCOC(SC)C1

bond  radicals formed            enthalpy of homolysis (kcal/mol)
C-H   [CH]=CN1CCOC(SC)C1 + [H]   112.7
C-H   C=[C]N1CCOC(SC)C1 + [H]    107.9
C-H   C=CN1C[CH]OC(SC)C1 + [H]   97.7
C-N   [CH]=C + CSC1C[N]CCO1      96.6
C-H   [CH2]SC1CN(C=C)CCO1 + [H]  95.4
C-H   C=CN1CCO[C](SC)C1 + [H]    92.9
C-H   C=CN1[CH]COC(SC)C1 + [H]   92.6
C-H   C=CN1[CH]C(SC)OCC1 + [H]   92.1
C-S   C=CN1CCOC([S])C1 + [CH3]   74.2
C-S   C=CN1C[CH]OCC1 + C[S]      71.6

## C=CCOC=CCC#N

bond  radicals formed         enthalpy of homolysis (kcal/mol)
C-H   C=CCOC=[C]CC#N + [H]    111.9
C-H   [CH]=CCOC=CCC#N + [H]   111.5
C-H   C=[C]COC=CCC#N + [H]    108.9
C-H   C=CCO[C]=CCC#N + [H]    108.8
C-C   [CH2]C=COCC=C + [C]#N   104.4
C-O   C=CC[O] + [CH]=CCC#N    101.3
C-C   [CH]=C + [CH2]OC=CCC#N  98.5
C-C   [CH]=COCC=C + [CH2]C#N  94.3
C-H   C=C[CH]OC=CCC#N + [H]   82.1
C-H   C=CCOC=C[CH]C#N + [H]   79.6
C-O   [CH2]C=C + N#CCC=C[O]   48.9

## CC(=O)c1cncc(CO)c1

bond  radicals formed               enthalpy of homolysis (kcal/mol)
C-H   CC(=O)c1[c]c(CO)cnc1 + [H]    112.1
C-H   CC(=O)c1cn[c]c(CO)c1 + [H]    107.2
C-H   CC(=O)c1[c]ncc(CO)c1 + [H]    106.6
O-H   CC(=O)c1cncc(C[O])c1 + [H]    105.4
C-C   CC(=O)c1c[c]cnc1 + [CH2]O     99.3
C-C   C[C]=O + OCc1c[c]cnc1         97.5
C-H   [CH2]C(=O)c1cncc(CO)c1 + [H]  96.6
C-C   [CH3] + O=[C]c1cncc(CO)c1     85.6
C-H   CC(=O)c1cncc([CH]O)c1 + [H]   83.1
C-O   [CH2]c1cncc(C(C)=O)c1 + [OH]  81.3

## CSC1CCN(S(C)(=O)=O)C(=O)C1

bond  radicals formed                       enthalpy of homolysis (kcal/mol)
C-H   [CH2]S(=O)(=O)N1CCC(SC)CC1=O + [H]    104.2
C-H   CSC1[CH]CN(S(C)(=O)=O)C(=O)C1 + [H]   99.1
C-H   [CH2]SC1CCN(S(C)(=O)=O)C(=O)C1 + [H]  94.2
C-H   CSC1C[CH]N(S(C)(=O)=O)C(=O)C1 + [H]   94.1
C-H   CSC1[CH]C(=O)N(S(C)(=O)=O)CC1 + [H]   93.2
C-H   CS[C]1CCN(S(C)(=O)=O)C(=O)C1 + [H]    91.7
C-S   CSC1CCN([S](=O)=O)C(=O)C1 + [CH3]     76.7
N-S   CSC1CC[N]C(=O)C1 + C[S](=O)=O         75.1
C-S   [CH3] + CS(=O)(=O)N1CCC([S])CC1=O     74.8
C-S   C[S] + CS(=O)(=O)N1CC[CH]CC1=O        70.8